Bonds broken and formed (computed, gas phase, 298.15 K, bond dissociation enthalpies in kcal/mol, ±0.4 kcal/mol)

C=CC (propene) + F (hydrogen fluoride) → C=C(C)F + [H][H] (hydrogen)
Broken: C-H in C=CC (propene) 107.6, F-H in F (hydrogen fluoride) 136.3
Formed: C-F in C=C(C)F 124.8, H-H in [H][H] (hydrogen) 104.1
ΔH = 243.9 - 228.9 = 15.0 kcal/mol

C=CC#N (acrylonitrile) + F (hydrogen fluoride) → N#CC=CF + [H][H] (hydrogen)
Broken: C-H in C=CC#N (acrylonitrile) 113.4, F-H in F (hydrogen fluoride) 136.3
Formed: C-F in N#CC=CF 125.1, H-H in [H][H] (hydrogen) 104.1
ΔH = 249.7 - 229.2 = 20.5 kcal/mol

C=CC(=O)O (acrylic acid) + Cl (hydrogen chloride) → O=C(O)Cl + C=C (ethylene)
Broken: C-C in C=CC(=O)O (acrylic acid) 103.9, Cl-H in Cl (hydrogen chloride) 103.0
Formed: C-Cl in O=C(O)Cl 84.1, C-H in C=C (ethylene) 110.5
ΔH = 206.9 - 194.6 = 12.3 kcal/mol

C=CC(=O)OO + CCl (chloromethane) → C=CC(=O)OOC + Cl (hydrogen chloride)
Broken: O-H in C=CC(=O)OO 97.6, C-Cl in CCl (chloromethane) 83.6
Formed: O-C in C=CC(=O)OOC 75.1, H-Cl in Cl (hydrogen chloride) 103.0
ΔH = 181.2 - 178.1 = 3.1 kcal/mol